Computed geometry (isolated molecules, Å, at the energy minimum):

17
C9H8
H 2.474 -0.237 -0.647
C -1.442 1.799 -0.183
H -1.961 2.705 -0.461
C -0.306 1.411 -0.884
C -1.906 1.024 0.873
H 0.052 2.018 -1.705
H 1.841 0.549 -2.099
H 1.684 -3.635 1.463
C 1.176 -2.744 1.189
H -2.788 1.320 1.422
C 1.613 -0.165 -1.311
C -1.230 -0.137 1.220
C 0.594 -1.730 0.885
H 1.476 -1.148 -1.762
C 0.388 0.250 -0.553
H -1.577 -0.752 2.038
C -0.089 -0.529 0.515

Structure: C#Cc1ccccc1C

17
C9H5F3
C -2.319 0.232 -0.003
C 0.976 0.731 -1.646
H -1.615 1.091 -1.844
C -1.345 0.598 -0.922
F 2.538 0.527 0.869
C -1.957 -0.402 1.178
C 0.005 0.338 -0.673
F 2.355 -1.389 -0.096
H -3.358 0.442 -0.213
C -0.618 -0.667 1.440
C 0.360 -0.301 0.525
F 1.953 -1.200 2.007
H -0.329 -1.158 2.356
H 2.486 1.367 -3.214
C 1.806 -0.591 0.825
C 1.772 1.073 -2.485
H -2.711 -0.690 1.896

Structure: C#Cc1ccccc1C(F)(F)F

18
C10H8
C 0.007 0.224 0.376
C -1.815 -0.013 -1.752
H -2.514 -0.103 -2.571
H -0.378 0.633 3.095
C 0.384 -0.403 -0.826
C -1.289 0.739 0.473
C 0.647 0.541 2.763
C 2.805 -1.401 -1.154
H 1.417 0.612 3.516
H -0.220 -1.010 -2.788
C 0.966 0.332 1.482
C 1.700 -0.942 -0.995
H 2.008 0.208 1.216
C -2.192 0.622 -0.571
C -0.532 -0.519 -1.878
H -3.186 1.033 -0.470
H 3.776 -1.807 -1.292
H -1.584 1.255 1.376

Structure: C#Cc1ccccc1C=C

22
C10H11N
H 2.144 3.362 0.455
C 1.138 -0.918 1.704
H 0.628 -2.220 -0.249
C -0.320 -2.054 -0.748
H -2.773 0.186 -0.423
C 1.350 -1.850 2.441
H -0.143 -1.957 -1.827
N -0.984 -0.872 -0.213
C 1.505 2.503 0.312
C 0.435 2.555 -0.571
H -0.953 -2.924 -0.577
C -0.382 1.445 -0.757
H 1.528 -2.672 3.088
H -1.197 1.507 -1.461
H 0.236 3.458 -1.131
H 2.541 1.278 1.741
H -2.855 -1.544 -0.772
C 1.733 1.336 1.025
C -2.248 -0.647 -0.884
C -0.158 0.255 -0.058
C 0.910 0.218 0.866
H -2.136 -0.447 -1.959

Structure: C#Cc1ccccc1N(C)C